**Conformers, calculated (gas phase, atoms numbered as in the SMILES, hydrogens last, from a machine-learned potential, ±0.1 kcal/mol)**

C=C[C@H](SC)S/C=C/CC#N:

{"conformer": "1", "shape": "C1-C2-C3-S4 109°; C2-C3-S4-C5 -65°; C2-C3-S6-C7 -178°; C3-S6-C7-C8 -153°; C7-C8-C9-C10 -2°", "energy_above_the_lowest_kcal_per_mol": 0.00}
{"conformer": "2", "shape": "C1-C2-C3-S4 -114°; C2-C3-S4-C5 72°; C2-C3-S6-C7 -173°; C3-S6-C7-C8 -173°; C7-C8-C9-C10 0°", "energy_above_the_lowest_kcal_per_mol": 0.25}
{"conformer": "3", "shape": "C1-C2-C3-S4 -126°; C2-C3-S4-C5 171°; C2-C3-S6-C7 -69°; C3-S6-C7-C8 -142°; C7-C8-C9-C10 -124°", "energy_above_the_lowest_kcal_per_mol": 0.65}
{"conformer": "4", "shape": "C1-C2-C3-S4 -114°; C2-C3-S4-C5 72°; C2-C3-S6-C7 -173°; C3-S6-C7-C8 146°; C7-C8-C9-C10 124°", "energy_above_the_lowest_kcal_per_mol": 0.71}
{"conformer": "5", "shape": "C1-C2-C3-S4 -114°; C2-C3-S4-C5 176°; C2-C3-S6-C7 64°; C3-S6-C7-C8 -148°; C7-C8-C9-C10 -126°", "energy_above_the_lowest_kcal_per_mol": 0.73}

C=C[C@H](SC)S/C=C\CC#N:

{"conformer": "1", "shape": "C1-C2-C3-S4 9°; C2-C3-S4-C5 173°; C2-C3-S6-C7 62°; C3-S6-C7-C8 -157°; C7-C8-C9-C10 144°", "energy_above_the_lowest_kcal_per_mol": 0.00}
{"conformer": "2", "shape": "C1-C2-C3-S4 -125°; C2-C3-S4-C5 169°; C2-C3-S6-C7 -70°; C3-S6-C7-C8 -151°; C7-C8-C9-C10 141°", "energy_above_the_lowest_kcal_per_mol": 0.14}
{"conformer": "3", "shape": "C1-C2-C3-S4 8°; C2-C3-S4-C5 175°; C2-C3-S6-C7 66°; C3-S6-C7-C8 177°; C7-C8-C9-C10 -122°", "energy_above_the_lowest_kcal_per_mol": 0.34}
{"conformer": "4", "shape": "C1-C2-C3-S4 -115°; C2-C3-S4-C5 177°; C2-C3-S6-C7 65°; C3-S6-C7-C8 -151°; C7-C8-C9-C10 -103°", "energy_above_the_lowest_kcal_per_mol": 0.44}
{"conformer": "5", "shape": "C1-C2-C3-S4 -114°; C2-C3-S4-C5 69°; C2-C3-S6-C7 -175°; C3-S6-C7-C8 -161°; C7-C8-C9-C10 149°", "energy_above_the_lowest_kcal_per_mol": 0.62}

C=C[C@H](SC)S/C=C/COC:

{"conformer": "1", "shape": "C1-C2-C3-S4 9°; C2-C3-S4-C5 172°; C2-C3-S6-C7 62°; C3-S6-C7-C8 -147°; C7-C8-C9-O10 -120°", "energy_above_the_lowest_kcal_per_mol": 0.00}
{"conformer": "2", "shape": "C1-C2-C3-S4 -127°; C2-C3-S4-C5 171°; C2-C3-S6-C7 -70°; C3-S6-C7-C8 -141°; C7-C8-C9-O10 -2°", "energy_above_the_lowest_kcal_per_mol": 0.69}
{"conformer": "3", "shape": "C1-C2-C3-S4 -113°; C2-C3-S4-C5 72°; C2-C3-S6-C7 -170°; C3-S6-C7-C8 146°; C7-C8-C9-O10 127°", "energy_above_the_lowest_kcal_per_mol": 0.93}
{"conformer": "4", "shape": "C1-C2-C3-S4 10°; C2-C3-S4-C5 175°; C2-C3-S6-C7 63°; C3-S6-C7-C8 -177°; C7-C8-C9-O10 -1°", "energy_above_the_lowest_kcal_per_mol": 1.17}
{"conformer": "5", "shape": "C1-C2-C3-S4 -126°; C2-C3-S4-C5 172°; C2-C3-S6-C7 -69°; C3-S6-C7-C8 -134°; C7-C8-C9-O10 -11°", "energy_above_the_lowest_kcal_per_mol": 1.29}

C=C[C@H](SC)S/C=C\COC:

{"conformer": "1", "shape": "C1-C2-C3-S4 -113°; C2-C3-S4-C5 68°; C2-C3-S6-C7 -175°; C3-S6-C7-C8 -148°; C7-C8-C9-O10 121°", "energy_above_the_lowest_kcal_per_mol": 0.00}
{"conformer": "2", "shape": "C1-C2-C3-S4 -125°; C2-C3-S4-C5 171°; C2-C3-S6-C7 -72°; C3-S6-C7-C8 -150°; C7-C8-C9-O10 127°", "energy_above_the_lowest_kcal_per_mol": 0.09}
{"conformer": "3", "shape": "C1-C2-C3-S4 12°; C2-C3-S4-C5 -180°; C2-C3-S6-C7 68°; C3-S6-C7-C8 156°; C7-C8-C9-O10 -144°", "energy_above_the_lowest_kcal_per_mol": 0.11}
{"conformer": "4", "shape": "C1-C2-C3-S4 8°; C2-C3-S4-C5 173°; C2-C3-S6-C7 62°; C3-S6-C7-C8 -156°; C7-C8-C9-O10 146°", "energy_above_the_lowest_kcal_per_mol": 0.16}
{"conformer": "5", "shape": "C1-C2-C3-S4 -124°; C2-C3-S4-C5 172°; C2-C3-S6-C7 -70°; C3-S6-C7-C8 176°; C7-C8-C9-O10 -122°", "energy_above_the_lowest_kcal_per_mol": 0.52}

C=C[C@H](SC)S/C=C/N:

{"conformer": "1", "shape": "C1-C2-C3-S4 -132°; C2-C3-S4-C5 171°; C2-C3-S6-C7 -75°; C3-S6-C7-C8 96°; C7-C8-N9-H19 -154°", "energy_above_the_lowest_kcal_per_mol": 0.00}
{"conformer": "2", "shape": "C1-C2-C3-S4 112°; C2-C3-S4-C5 -62°; C2-C3-S6-C7 -175°; C3-S6-C7-C8 110°; C7-C8-N9-H19 -153°", "energy_above_the_lowest_kcal_per_mol": 0.08}
{"conformer": "3", "shape": "C1-C2-C3-S4 -128°; C2-C3-S4-C5 170°; C2-C3-S6-C7 -69°; C3-S6-C7-C8 -108°; C7-C8-N9-H19 154°", "energy_above_the_lowest_kcal_per_mol": 0.09}
{"conformer": "4", "shape": "C1-C2-C3-S4 -114°; C2-C3-S4-C5 67°; C2-C3-S6-C7 61°; C3-S6-C7-C8 100°; C7-C8-N9-H19 -156°", "energy_above_the_lowest_kcal_per_mol": 0.94}
{"conformer": "5", "shape": "C1-C2-C3-S4 17°; C2-C3-S4-C5 71°; C2-C3-S6-C7 -162°; C3-S6-C7-C8 109°; C7-C8-N9-H19 -153°", "energy_above_the_lowest_kcal_per_mol": 1.04}

C=C[C@H](SC)S/C=C\N:

{"conformer": "1", "shape": "C1-C2-C3-S4 -127°; C2-C3-S4-C5 171°; C2-C3-S6-C7 -73°; C3-S6-C7-C8 -83°; C7-C8-N9-H19 -20°", "energy_above_the_lowest_kcal_per_mol": 0.00}
{"conformer": "2", "shape": "C1-C2-C3-S4 -113°; C2-C3-S4-C5 177°; C2-C3-S6-C7 63°; C3-S6-C7-C8 -99°; C7-C8-N9-H19 -15°", "energy_above_the_lowest_kcal_per_mol": 0.12}
{"conformer": "3", "shape": "C1-C2-C3-S4 -123°; C2-C3-S4-C5 -56°; C2-C3-S6-C7 -59°; C3-S6-C7-C8 -77°; C7-C8-N9-H19 -20°", "energy_above_the_lowest_kcal_per_mol": 0.74}
{"conformer": "4", "shape": "C1-C2-C3-S4 -112°; C2-C3-S4-C5 -60°; C2-C3-S6-C7 -175°; C3-S6-C7-C8 123°; C7-C8-N9-H19 -17°", "energy_above_the_lowest_kcal_per_mol": 1.18}